Reaction enthalpies from bond strengths (calculated, isolated molecules, 298.15 K, bond dissociation enthalpies in kJ/mol, machine-learned potential, ±1.8 kJ/mol)

SCC#CCCl + hydrogen bromide, Br → SCBr + chloromethylacetylene, C#CCCl
Broken: C-C in SCC#CCCl 491.3, Br-H in hydrogen bromide, Br 364.7
Formed: C-Br in SCBr 260.7, C-H in chloromethylacetylene, C#CCCl 560.1
ΔH = 856.0 - 820.8 = 35.2 kJ/mol

acetonitrile, CC#N + ammonia, N → N#CN + methane, C
Broken: C-C in acetonitrile, CC#N 511.7, N-H in ammonia, N 448.6
Formed: C-N in N#CN 489.3, C-H in methane, C 438.0
ΔH = 960.3 - 927.3 = 33.0 kJ/mol

CC(C)CC#N + ammonia, N → CC(C)N + acetonitrile, CC#N
Broken: C-C in CC(C)CC#N 345.6, N-H in ammonia, N 448.6
Formed: C-N in CC(C)N 359.6, C-H in acetonitrile, CC#N 403.1
ΔH = 794.2 - 762.7 = 31.5 kJ/mol

N#CCB(O)O + ammonia, N → NCB(O)O + hydrogen cyanide, C#N
Broken: C-C in N#CCB(O)O 501.5, N-H in ammonia, N 448.6
Formed: C-N in NCB(O)O 342.1, C-H in hydrogen cyanide, C#N 528.3
ΔH = 950.1 - 870.4 = 79.7 kJ/mol

N#CCC(F)F + hydrogen, [H][H] → hydrogen fluoride, F + N#CCCF
Broken: F-C in N#CCC(F)F 504.4, H-H in hydrogen, [H][H] 435.4
Formed: F-H in hydrogen fluoride, F 570.3, C-H in N#CCCF 422.0
ΔH = 939.8 - 992.3 = -52.5 kJ/mol